Calculated conformers of COc1ccc(COCOCC(=O)O)cc1 (gas phase, atoms numbered as in the SMILES, hydrogens last, from a machine-learned potential, ±0.4 kJ/mol)

conformer: shape | energy above the lowest (kJ/mol)
1: C1-O2-C3-C4 -179°; C5-C6-C7-O8 -58°; C6-C7-O8-C9 -68°; C7-O8-C9-O10 -73°; O8-C9-O10-C11 -64° | 0.0
2: C1-O2-C3-C4 179°; C5-C6-C7-O8 71°; C6-C7-O8-C9 180°; C7-O8-C9-O10 -75°; O8-C9-O10-C11 -63° | 0.0
3: C1-O2-C3-C4 0°; C5-C6-C7-O8 -103°; C6-C7-O8-C9 95°; C7-O8-C9-O10 -63°; O8-C9-O10-C11 -63° | 2.0
4: C1-O2-C3-C4 -180°; C5-C6-C7-O8 145°; C6-C7-O8-C9 176°; C7-O8-C9-O10 67°; O8-C9-O10-C11 65° | 3.3
5: C1-O2-C3-C4 -1°; C5-C6-C7-O8 -146°; C6-C7-O8-C9 179°; C7-O8-C9-O10 67°; O8-C9-O10-C11 67° | 5.0